# Conformers, calculated (isolated molecules, atoms numbered as in the SMILES, hydrogens last, machine-learned potential, ±0.1 kcal/mol)

## OCC[C@@H]1C[C@@H]1Br

| conformer | shape | relative energy (kcal/mol) |
| --- | --- | --- |
| 1 | H8-O1-C2-C3 -176°; O1-C2-C3-C4 63°; C2-C3-C4-C5 156° | 0.00 |
| 2 | H8-O1-C2-C3 -44°; O1-C2-C3-C4 -53°; C2-C3-C4-C5 165° | 0.22 |
| 3 | H8-O1-C2-C3 -180°; O1-C2-C3-C4 -61°; C2-C3-C4-C5 -84° | 0.51 |
| 4 | H8-O1-C2-C3 175°; O1-C2-C3-C4 177°; C2-C3-C4-C5 155° | 0.73 |
| 5 | H8-O1-C2-C3 -68°; O1-C2-C3-C4 -61°; C2-C3-C4-C5 -88° | 0.77 |

## OCC[C@@H]1C[C@H]1Br

| conformer | shape | relative energy (kcal/mol) |
| --- | --- | --- |
| 1 | H8-O1-C2-C3 66°; O1-C2-C3-C4 -63°; C2-C3-C4-C5 156° | 0.00 |
| 2 | H8-O1-C2-C3 -58°; O1-C2-C3-C4 64°; C2-C3-C4-C5 -87° | 0.71 |
| 3 | H8-O1-C2-C3 -174°; O1-C2-C3-C4 64°; C2-C3-C4-C5 156° | 0.72 |
| 4 | H8-O1-C2-C3 -75°; O1-C2-C3-C4 60°; C2-C3-C4-C5 147° | 0.74 |
| 5 | H8-O1-C2-C3 180°; O1-C2-C3-C4 180°; C2-C3-C4-C5 154° | 0.93 |

## OCC[C@@H]1C[C@@H]1C(F)F

| conformer | shape | relative energy (kcal/mol) |
| --- | --- | --- |
| 1 | H10-O1-C2-C3 -173°; O1-C2-C3-C4 62°; C2-C3-C4-C5 157°; C5-C6-C7-F8 -154° | 0.00 |
| 2 | H10-O1-C2-C3 -179°; O1-C2-C3-C4 -65°; C2-C3-C4-C5 160°; C5-C6-C7-F8 97° | 0.14 |
| 3 | H10-O1-C2-C3 180°; O1-C2-C3-C4 -62°; C2-C3-C4-C5 -88°; C5-C6-C7-F8 -152° | 0.35 |
| 4 | H10-O1-C2-C3 -179°; O1-C2-C3-C4 66°; C2-C3-C4-C5 -87°; C5-C6-C7-F8 -149° | 0.74 |
| 5 | H10-O1-C2-C3 69°; O1-C2-C3-C4 61°; C2-C3-C4-C5 162°; C5-C6-C7-F8 -22° | 0.99 |

## OCC[C@@H]1C[C@H]1C(F)F

| conformer | shape | relative energy (kcal/mol) |
| --- | --- | --- |
| 1 | H10-O1-C2-C3 68°; O1-C2-C3-C4 -63°; C2-C3-C4-C5 155°; C5-C6-C7-F8 149° | 0.00 |
| 2 | H10-O1-C2-C3 -80°; O1-C2-C3-C4 53°; C2-C3-C4-C5 139°; C5-C6-C7-F8 -95° | 1.21 |

## OCC[C@@H]1C[C@@H]1[C@@H]1CO1

| conformer | shape | relative energy (kcal/mol) |
| --- | --- | --- |
| 1 | H10-O1-C2-C3 -50°; O1-C2-C3-C4 -68°; C2-C3-C4-C5 150°; C5-C6-C7-C8 42° | 0.00 |
| 2 | H10-O1-C2-C3 59°; O1-C2-C3-C4 177°; C2-C3-C4-C5 152°; C5-C6-C7-C8 52° | 0.90 |
| 3 | H10-O1-C2-C3 66°; O1-C2-C3-C4 61°; C2-C3-C4-C5 156°; C5-C6-C7-C8 53° | 0.95 |
| 4 | H10-O1-C2-C3 -59°; O1-C2-C3-C4 -177°; C2-C3-C4-C5 -83°; C5-C6-C7-C8 57° | 1.10 |

## OCC[C@@H]1C[C@@H]1c1ccc(C(F)(F)F)cc1

| conformer | shape | relative energy (kcal/mol) |
| --- | --- | --- |
| 1 | H17-O1-C2-C3 -54°; O1-C2-C3-C4 -56°; C2-C3-C4-C5 167°; C5-C6-C7-C8 5°; C9-C10-C11-F12 -14° | 0.00 |
| 2 | H17-O1-C2-C3 -180°; O1-C2-C3-C4 61°; C2-C3-C4-C5 154°; C5-C6-C7-C8 -177°; C9-C10-C11-F12 -18° | 0.02 |
| 3 | H17-O1-C2-C3 -56°; O1-C2-C3-C4 64°; C2-C3-C4-C5 -88°; C5-C6-C7-C8 27°; C9-C10-C11-F12 102° | 0.26 |
| 4 | H17-O1-C2-C3 67°; O1-C2-C3-C4 59°; C2-C3-C4-C5 156°; C5-C6-C7-C8 -172°; C9-C10-C11-F12 -18° | 0.32 |
| 5 | H17-O1-C2-C3 -180°; O1-C2-C3-C4 -62°; C2-C3-C4-C5 -83°; C5-C6-C7-C8 32°; C9-C10-C11-F12 -142° | 0.34 |